## Computed conformers (gas phase, atoms numbered as in the SMILES, hydrogens last, ±0.4 kJ/mol)

### Nc1ccc(C(=O)O)c2nnccc12

conformer  shape                                                                                 energy above the lowest (kJ/mol)
1          H15-N1-C2-C3 -148°; C4-C5-C6-O7 0°; C5-C6-O8-H19 0°; hydrogen bond O8-H···N10 1.74 Å  0.00
2          H15-N1-C2-C3 147°; C4-C5-C6-O7 36°; C5-C6-O8-H19 179°                                 30.30

### N#COB(OC(N)=O)[C@@H]1O[C@H]([C@H](CCO)[C@@H]2CCCO2)C[C@H]1N

conformer  shape                                                                                        energy above the lowest (kJ/mol)
1          C2-O3-B4-O5 0°; O3-B4-O5-C6 177°; B4-O5-C6-N7 170°; O5-C6-N7-H24 2°; O3-B4-C9-O10 16°        0.00
2          C2-O3-B4-O5 -169°; O3-B4-O5-C6 165°; B4-O5-C6-N7 150°; O5-C6-N7-H24 6°; O3-B4-C9-O10 42°     8.89
3          C2-O3-B4-O5 0°; O3-B4-O5-C6 -174°; B4-O5-C6-N7 -157°; O5-C6-N7-H24 4°; O3-B4-C9-O10 17°      9.16
4          C2-O3-B4-O5 0°; O3-B4-O5-C6 -173°; B4-O5-C6-N7 -154°; O5-C6-N7-H24 10°; O3-B4-C9-O10 17°     9.23
5          C2-O3-B4-O5 180°; O3-B4-O5-C6 -14°; B4-O5-C6-N7 141°; O5-C6-N7-H24 170°; O3-B4-C9-O10 -171°  23.20

### CCS[C@@H](N)Nc1nc(O[C@@H](CN)NN)ns1

conformer  shape                                                                                                                    energy above the lowest (kJ/mol)
1          C1-C2-S3-C4 -178°; C2-S3-C4-N5 175°; S3-C4-N5-H24 48°; S3-C4-N6-C7 155°; C4-N6-C7-N8 -18°                                0.00
2          C1-C2-S3-C4 80°; C2-S3-C4-N5 81°; S3-C4-N5-H24 39°; S3-C4-N6-C7 74°; C4-N6-C7-N8 152°                                    3.03
3          C1-C2-S3-C4 -79°; C2-S3-C4-N5 171°; S3-C4-N5-H24 -62°; S3-C4-N6-C7 109°; C4-N6-C7-N8 10°                                 6.41
4          C1-C2-S3-C4 82°; C2-S3-C4-N5 108°; S3-C4-N5-H24 -162°; S3-C4-N6-C7 74°; C4-N6-C7-N8 22°                                  8.36
5          C1-C2-S3-C4 -95°; C2-S3-C4-N5 57°; S3-C4-N5-H24 65°; S3-C4-N6-C7 -65°; C4-N6-C7-N8 -27°; hydrogen bond N5-H···N8 2.29 Å  13.60